# Heats of reaction, computed (isolated molecules, 298.15 K, from a machine-learned potential, ±3 kJ/mol)

| reaction | reaction enthalpy (kJ/mol) |
| --- | --- |
| CS(=O)(=O)CNC(=O)NCC(F)(F)F + ClCl -> CS(=O)(=O)C(Cl)NC(=O)NCC(F)(F)F + Cl | -102 |
| CS(=O)(=O)CNC(=O)NCC(F)(F)F + C -> CCNC(=O)NCS(C)(=O)=O + FC(F)F | 29 |
| CC(=O)OCS(=O)(=O)NCF + C -> CC + O=COCS(=O)(=O)NCF | 47 |
| CC(=O)OCS(=O)(=O)NCF + ClCl -> CC(=O)OCS(=O)(=O)NC(F)Cl + Cl | -112 |
| c1ccc(CC2SSCC2OCc2ccc3cccnc3c2)cc1 + [H][H] -> SCC(OCc1ccc2cccnc2c1)C(S)Cc1ccccc1 | -35 |
| c1ccc(CC2SSCC2OCc2ccc3cccnc3c2)cc1 + C -> CC1SSCC1OCc1ccc2cccnc2c1 + Cc1ccccc1 | 27 |
| OCc1cc2cccc(Br)c2[nH]1 -> O=Cc1cc2cccc(Br)c2[nH]1 + [H][H] | 56 |
| OCc1cc2cccc(Br)c2[nH]1 + O[N+](=O)[O-] -> O=[N+]([O-])c1ccc2cc(CO)[nH]c2c1Br + O | -104 |
| COc1cccc(CCCN)c1 + ClCl -> COc1cccc(CCC(N)Cl)c1 + Cl | -154 |
| COc1cccc(CCCN)c1 + C -> CCN + CCc1cccc(OC)c1 | 15 |